Conformers (computed, gas phase, atoms numbered as in the SMILES, hydrogens last, ±0.4 kJ/mol)

CC(=O)N/C=C/[C@H](C=O)[C@H]1CO1:

conformer,shape,ΔE (kJ/mol)
1,C1-C2-N4-C5 177°; C2-N4-C5-C6 178°; C5-C6-C7-C8 -109°; C6-C7-C8-O9 -127°; C6-C7-C10-C11 -36°,0.00
2,C1-C2-N4-C5 178°; C2-N4-C5-C6 180°; C5-C6-C7-C8 -130°; C6-C7-C8-O9 -30°; C6-C7-C10-C11 82°,1.48
3,C1-C2-N4-C5 -179°; C2-N4-C5-C6 -180°; C5-C6-C7-C8 -130°; C6-C7-C8-O9 -30°; C6-C7-C10-C11 82°,1.51
4,C1-C2-N4-C5 -178°; C2-N4-C5-C6 -179°; C5-C6-C7-C8 -112°; C6-C7-C8-O9 -116°; C6-C7-C10-C11 -147°,1.70
5,C1-C2-N4-C5 -180°; C2-N4-C5-C6 -180°; C5-C6-C7-C8 123°; C6-C7-C8-O9 -1°; C6-C7-C10-C11 88°,5.95

CC(=O)N/C=C/[C@H](C=O)[C@@H]1CO1:

conformer,shape,ΔE (kJ/mol)
1,C1-C2-N4-C5 -179°; C2-N4-C5-C6 -180°; C5-C6-C7-C8 -133°; C6-C7-C8-O9 -4°; C6-C7-C10-C11 -97°,0.00
2,C1-C2-N4-C5 179°; C2-N4-C5-C6 179°; C5-C6-C7-C8 -115°; C6-C7-C8-O9 151°; C6-C7-C10-C11 153°,1.67
3,C1-C2-N4-C5 178°; C2-N4-C5-C6 178°; C5-C6-C7-C8 23°; C6-C7-C8-O9 -124°; C6-C7-C10-C11 33°,3.13
4,C1-C2-N4-C5 177°; C2-N4-C5-C6 -175°; C5-C6-C7-C8 104°; C6-C7-C8-O9 109°; C6-C7-C10-C11 149°,3.26
5,C1-C2-N4-C5 178°; C2-N4-C5-C6 -177°; C5-C6-C7-C8 -120°; C6-C7-C8-O9 -116°; C6-C7-C10-C11 11°,3.43

CC(=O)N/C=C\[C@H](C=O)[C@H]1CO1:

conformer,shape,ΔE (kJ/mol)
1,C1-C2-N4-C5 173°; C2-N4-C5-C6 175°; C5-C6-C7-C8 -165°; C6-C7-C8-O9 -132°; C6-C7-C10-C11 -150°; hydrogen bond N4-H···O12 1.96 Å,0.00
2,C1-C2-N4-C5 -175°; C2-N4-C5-C6 -172°; C5-C6-C7-C8 53°; C6-C7-C8-O9 -133°; C6-C7-C10-C11 -18°; hydrogen bond N4-H···O12 2.01 Å,0.44
3,C1-C2-N4-C5 -176°; C2-N4-C5-C6 -175°; C5-C6-C7-C8 -71°; C6-C7-C8-O9 95°; C6-C7-C10-C11 -31°; hydrogen bond N4-H···O9 2.10 Å,1.77
4,C1-C2-N4-C5 -172°; C2-N4-C5-C6 -175°; C5-C6-C7-C8 -71°; C6-C7-C8-O9 95°; C6-C7-C10-C11 -31°; hydrogen bond N4-H···O9 2.10 Å,1.85

C[C@H]1[C@H](S)CS[C@H]2[C@]1(C#N)CC[C@H]1[C@H](F)SCC[C@]12OC(F)(F)F:

conformer,shape,ΔE (kJ/mol)
1,C2-C3-S4-H30 -70°; C18-C19-O20-C21 -174°; C19-O20-C21-F22 -36°,0.00
2,C2-C3-S4-H30 74°; C18-C19-O20-C21 67°; C19-O20-C21-F22 -51°,0.81
3,C2-C3-S4-H30 -65°; C18-C19-O20-C21 40°; C19-O20-C21-F22 -77°,3.90
4,C2-C3-S4-H30 162°; C18-C19-O20-C21 -174°; C19-O20-C21-F22 85°,5.37
5,C2-C3-S4-H30 74°; C18-C19-O20-C21 -174°; C19-O20-C21-F22 -38°,8.20

C[C@H]1[C@H](S)CS[C@H]2[C@@]1(C#N)CC[C@H]1[C@@H](F)SCC[C@]12OC(F)(F)F:

conformer,shape,ΔE (kJ/mol)
1,C2-C3-S4-H30 -75°; C18-C19-O20-C21 180°; C19-O20-C21-F22 179°; C1 on C2 axial; S4 on C3 axial; C19 on C7 equatorial; C9 on C8 axial; C11 on C8 equatorial; S6 on C7 equatorial; C9 on C8 axial; C2 on C8 equatorial; C14 on C13 equatorial; C18 on C19 axial; O20 on C19 equatorial; C12 on C13 axial; F15 on C14 equatorial; O20 on C19 axial; C7 on C19 equatorial,0.00
2,C2-C3-S4-H30 -75°; C18-C19-O20-C21 66°; C19-O20-C21-F22 -44°; C1 on C2 axial; S4 on C3 axial; C19 on C7 equatorial; C9 on C8 axial; C11 on C8 equatorial; S6 on C7 equatorial; C9 on C8 axial; C2 on C8 equatorial; C14 on C13 equatorial; C18 on C19 axial; O20 on C19 equatorial; C12 on C13 axial; F15 on C14 equatorial; O20 on C19 axial; C7 on C19 equatorial,8.13
3,C2-C3-S4-H30 162°; C18-C19-O20-C21 -176°; C19-O20-C21-F22 179°,8.81
4,C2-C3-S4-H30 85°; C18-C19-O20-C21 -178°; C19-O20-C21-F22 -59°; C1 on C2 axial; S4 on C3 axial; C19 on C7 equatorial; C9 on C8 axial; C11 on C8 equatorial; S6 on C7 equatorial; C9 on C8 axial; C2 on C8 equatorial; C14 on C13 equatorial; C18 on C19 axial; O20 on C19 equatorial; C12 on C13 axial; F15 on C14 equatorial; O20 on C19 axial; C7 on C19 equatorial,10.36
5,C2-C3-S4-H30 142°; C18-C19-O20-C21 169°; C19-O20-C21-F22 165°; C1 on C2 axial; S4 on C3 axial; C19 on C7 equatorial; C9 on C8 axial; C11 on C8 equatorial; S6 on C7 equatorial; C9 on C8 axial; C2 on C8 equatorial; C14 on C13 equatorial; C18 on C19 axial; O20 on C19 equatorial; C12 on C13 axial; F15 on C14 equatorial; O20 on C19 axial; C7 on C19 equatorial,11.01

C[C@H]1[C@H](S)CS[C@@H]2[C@@]1(C#N)CC[C@H]1[C@@H](F)SCC[C@]12OC(F)(F)F:

conformer,shape,ΔE (kJ/mol)
1,C2-C3-S4-H30 -70°; C18-C19-O20-C21 55°; C19-O20-C21-F22 -86°,0.00
2,C2-C3-S4-H30 74°; C18-C19-O20-C21 -37°; C19-O20-C21-F22 -167°,4.18
3,C2-C3-S4-H30 -63°; C18-C19-O20-C21 -38°; C19-O20-C21-F22 -48°,4.21
4,C2-C3-S4-H30 162°; C18-C19-O20-C21 55°; C19-O20-C21-F22 36°,6.44
5,C2-C3-S4-H30 75°; C18-C19-O20-C21 -44°; C19-O20-C21-F22 -57°,7.16